Bond dissociation enthalpy by substituent (computed, gas phase, 298.15 K, ±3 kJ/mol)

substituent    molecule                           product                                 bond dissociation enthalpy (kJ/mol)
acetoxy        CC(=O)OC(C)OC(C)=O                 C[C]=O + CC(=O)OC(C)[O]                 407.5
4-nitrophenyl  CC(=O)OC(C)c1ccc([N+](=O)[O-])cc1  C[C]=O + CC([O])c1ccc([N+](=O)[O-])cc1  421.3
carboxy        CC(=O)OC(C)C(=O)O                  C[C]=O + CC([O])C(=O)O                  422.3
allyl          C=CCC(C)OC(C)=O                    C=CCC(C)[O] + C[C]=O                    423.2
methyl         CC(=O)OC(C)C                       C[C]=O + CC(C)[O]                       423.5